## Computed conformers (gas phase, atoms numbered as in the SMILES, hydrogens last, machine-learned potential, ±0.1 kcal/mol)

### C=C(/C=C\C(=O)O)C1CCC1

conformer	shape	ΔE (kcal/mol)
1	C1-C2-C3-C4 67°; C3-C4-C5-O6 24°; C4-C5-O7-H16 -179°; C1-C2-C8-C9 -12°	0.00
2	C1-C2-C3-C4 -105°; C3-C4-C5-O6 -7°; C4-C5-O7-H16 -180°; C1-C2-C8-C9 -6°	0.34
3	C1-C2-C3-C4 -174°; C3-C4-C5-O6 34°; C4-C5-O7-H16 -177°; C1-C2-C8-C9 -115°	0.51
4	C1-C2-C3-C4 167°; C3-C4-C5-O6 140°; C4-C5-O7-H16 -178°; C1-C2-C8-C9 124°	0.51
5	C1-C2-C3-C4 -56°; C3-C4-C5-O6 145°; C4-C5-O7-H16 -180°; C1-C2-C8-C9 11°	0.59

### CN[C@H]1CC[C@H](SC)CS1

conformer	shape	ΔE (kcal/mol)
1	C1-N2-C3-C4 175°; C5-C6-S7-C8 168°; N2 on C3 equatorial; S7 on C6 equatorial	0.00
2	C1-N2-C3-C4 174°; C5-C6-S7-C8 70°; N2 on C3 equatorial; S7 on C6 equatorial	0.66
3	C1-N2-C3-C4 175°; C5-C6-S7-C8 -61°; N2 on C3 equatorial; S7 on C6 equatorial	1.00
4	C1-N2-C3-C4 162°; C5-C6-S7-C8 168°; N2 on C3 equatorial; S7 on C6 equatorial	1.94
5	C1-N2-C3-C4 -61°; C5-C6-S7-C8 -60°; N2 on C3 equatorial; S7 on C6 equatorial	2.25

### CC(C)(C)[C@H]1CC[C@H]2COC[C@H]([C@H](O)c3ccon3)[C@H]21

conformer	shape	ΔE (kcal/mol)
1	C1-C2-C5-C6 -176°; C11-C12-C13-O14 72°; C12-C13-O14-H42 -133°; C12-C13-C15-C16 -67°; C7 on C8 axial; C13 on C12 equatorial; C5 on C20 equatorial; hydrogen bond O14-H···N19 2.07 Å	0.00
2	C1-C2-C5-C6 -51°; C11-C12-C13-O14 67°; C12-C13-O14-H42 58°; C12-C13-C15-C16 105°; C7 on C8 axial; C13 on C12 equatorial; C5 on C20 equatorial	0.15
3	C1-C2-C5-C6 70°; C11-C12-C13-O14 57°; C12-C13-O14-H42 176°; C12-C13-C15-C16 -174°; C7 on C8 axial; C13 on C12 equatorial; C5 on C20 equatorial	3.14
4	C1-C2-C5-C6 167°; C11-C12-C13-O14 -67°; C12-C13-O14-H42 -122°; C12-C13-C15-C16 -64°; hydrogen bond O14-H···N19 2.08 Å	3.50
5	C1-C2-C5-C6 169°; C11-C12-C13-O14 180°; C12-C13-O14-H42 177°; C12-C13-C15-C16 59°	3.81